Calculated geometry and vibrations (isolated molecules, Å, at the energy minimum)

**CP(C)c1cncnc1Oc1nnco1, C8H9N4O2P**

Vibrational wavenumbers, cm⁻¹: 31, 52, 63, 75, 111, 142, 185, 201, 231, 250, 273, 292, 317, 399, 432, 441, 477, 587, 621, 655, 678, 691, 730, 759, 791, 817, 833, 850, 883, 906, 922, 952, 961, 971, 987, 1005, 1037, 1080, 1137, 1181, 1241, 1255, 1286, 1303, 1319, 1333, 1378, 1427, 1451, 1469, 1472, 1479, 1487, 1558, 1586, 1624, 1652, 3030, 3036, 3120, 3124, 3130, 3144, 3194, 3204, 3300
Zero-point energy: 4.749 eV
Entropy at 298.15 K (vibrations below 60 cm^-1 counted as 60): 494.8 J/(mol K)
Rotational constants (GHz): 0.979, 0.368, 0.291

24
C8H9N4O2P
C -1.456 -2.244 2.314
P -0.042 -1.210 1.772
C -0.539 0.388 2.533
C -0.533 -0.879 0.042
C -1.544 -1.527 -0.658
N -1.835 -1.292 -1.947
C -1.092 -0.379 -2.549
N -0.084 0.314 -2.001
C 0.167 0.041 -0.745
O 1.194 0.716 -0.133
C 1.841 1.623 -0.876
N 1.738 2.898 -0.796
N 2.684 3.393 -1.708
C 3.247 2.360 -2.225
O 2.774 1.184 -1.743
H -1.410 -3.229 1.853
H -1.362 -2.381 3.391
H -2.422 -1.786 2.103
H 0.117 1.181 2.183
H -1.573 0.643 2.302
H -0.424 0.301 3.613
H -2.155 -2.275 -0.171
H -1.310 -0.165 -3.586
H 4.022 2.327 -2.968

**COCCN(C=O)Cc1ccc(Cl)cc1, C11H14ClNO2**

Vibrational wavenumbers, cm⁻¹: 26, 35, 42, 71, 82, 110, 144, 191, 212, 247, 258, 304, 316, 325, 366, 391, 409, 414, 464, 526, 557, 640, 652, 678, 731, 808, 843, 851, 852, 879, 962, 982, 991, 1002, 1026, 1036, 1046, 1102, 1118, 1124, 1171, 1188, 1198, 1209, 1221, 1231, 1257, 1297, 1302, 1324, 1345, 1381, 1406, 1420, 1432, 1440, 1469, 1473, 1482, 1484, 1501, 1510, 1526, 1531, 1622, 1646, 1740, 2986, 2999, 3015, 3038, 3048, 3049, 3058, 3104, 3112, 3143, 3171, 3195, 3210, 3211
Zero-point energy: 6.445 eV
Entropy at 298.15 K (vibrations below 60 cm^-1 counted as 60): 516.0 J/(mol K)
Rotational constants (GHz): 0.851, 0.322, 0.289

29
C11H14ClNO2
C 1.031 -0.704 -2.561
O -0.301 -0.495 -2.143
C -0.507 0.822 -1.696
C -1.891 0.887 -1.077
N -2.069 -0.002 0.051
C -2.561 -1.254 -0.137
O -2.607 -2.118 0.718
C -1.531 0.357 1.352
C -0.035 0.187 1.462
C 0.552 -1.047 1.176
C 1.929 -1.207 1.248
C 2.722 -0.125 1.614
Cl 4.441 -0.321 1.699
C 2.160 1.106 1.915
C 0.778 1.252 1.834
H 1.109 -1.737 -2.886
H 1.728 -0.529 -1.736
H 1.292 -0.043 -3.393
H -0.453 1.528 -2.534
H 0.261 1.100 -0.968
H -2.625 0.618 -1.836
H -2.099 1.911 -0.760
H -2.934 -1.408 -1.158
H -1.800 1.395 1.560
H -2.032 -0.283 2.077
H -0.075 -1.881 0.893
H 2.389 -2.158 1.026
H 2.793 1.934 2.200
H 0.334 2.214 2.059

**NC(=O)[C@H](Br)CCO, C4H8BrNO2**

Vibrational wavenumbers, cm⁻¹: 47, 64, 176, 200, 220, 256, 285, 359, 367, 471, 535, 589, 608, 741, 754, 796, 898, 949, 1050, 1086, 1109, 1115, 1187, 1232, 1263, 1339, 1369, 1408, 1415, 1447, 1481, 1507, 1620, 1739, 3014, 3052, 3098, 3104, 3132, 3596, 3734, 3763
Zero-point energy: 3.482 eV
Entropy at 298.15 K (vibrations below 60 cm^-1 counted as 60): 400.7 J/(mol K)
Rotational constants (GHz): 2.250, 0.843, 0.667

16
C4H8BrNO2
N -1.958 1.329 -0.047
C -0.625 1.218 0.050
O 0.025 1.719 0.957
C 0.111 0.363 -0.970
Br -0.827 0.262 -2.687
C 0.385 -1.053 -0.470
C 1.318 -1.124 0.739
O 0.699 -0.804 1.964
H -2.452 0.989 -0.850
H -2.436 1.871 0.650
H 1.041 0.877 -1.194
H 0.847 -1.601 -1.292
H -0.555 -1.549 -0.228
H 2.197 -0.494 0.566
H 1.663 -2.152 0.833
H 0.566 0.150 1.977